## Effects of one substituent, computed (isolated molecules, 298.15 K, ±2 kJ/mol)

### Bond dissociation enthalpy

substituent	molecule	product	bond dissociation enthalpy (kJ/mol)
cyano	Cc1ncccc1C#N	Cc1nc[c]cc1C#N + [H]	477.8
phenyl	Cc1ncccc1-c1ccccc1	Cc1nc[c]cc1-c1ccccc1 + [H]	473.7
methyl	Cc1cccnc1C	Cc1c[c]cnc1C + [H]	473.6
bromo	Cc1ncccc1Br	Cc1nc[c]cc1Br + [H]	474.4
hydroxymethyl	Cc1ncccc1CO	Cc1nc[c]cc1CO + [H]	474.5
vinyl	C=Cc1cccnc1C	C=Cc1c[c]cnc1C + [H]	474.0
methoxycarbonyl	COC(=O)c1cccnc1C	COC(=O)c1c[c]cnc1C + [H]	475.6
carbamoyl	Cc1ncccc1C(N)=O	Cc1nc[c]cc1C(N)=O + [H]	475.3
acetoxy	CC(=O)Oc1cccnc1C	CC(=O)Oc1c[c]cnc1C + [H]	474.6
benzyl	Cc1ncccc1Cc1ccccc1	Cc1nc[c]cc1Cc1ccccc1 + [H]	473.8
fluoro	Cc1ncccc1F	Cc1nc[c]cc1F + [H]	474.4
methylthio	CSc1cccnc1C	CSc1c[c]cnc1C + [H]	473.4
ethyl	CCc1cccnc1C	CCc1c[c]cnc1C + [H]	473.5
nitro	Cc1ncccc1[N+](=O)[O-]	Cc1nc[c]cc1[N+](=O)[O-] + [H]	478.0
methoxy	COc1cccnc1C	COc1c[c]cnc1C + [H]	472.2
mercapto	Cc1ncccc1S	Cc1nc[c]cc1S + [H]	474.3
isopropyl	Cc1ncccc1C(C)C	Cc1nc[c]cc1C(C)C + [H]	473.0
chloro	Cc1ncccc1Cl	Cc1nc[c]cc1Cl + [H]	474.6
tert-butyl	Cc1ncccc1C(C)(C)C	Cc1nc[c]cc1C(C)(C)C + [H]	472.6
amino	Cc1ncccc1N	Cc1nc[c]cc1N + [H]	472.8

### Proton affinity

substituent	molecule	product	proton affinity (kJ/mol)
methylthio	CSc1cc(-c2ccccc2)n[nH]1	CSc1cc(-c2ccccc2)[nH+][nH]1	929.4
cyano	N#Cc1cc(-c2ccccc2)n[nH]1	N#Cc1cc(-c2ccccc2)[nH+][nH]1	862.4
methoxycarbonyl	COC(=O)c1cc(-c2ccccc2)n[nH]1	COC(=O)c1cc(-c2ccccc2)[nH+][nH]1	906.6
methoxy	COc1cc(-c2ccccc2)n[nH]1	COc1cc(-c2ccccc2)[nH+][nH]1	942.8
H	c1ccc(-c2cc[nH]n2)cc1	c1ccc(-c2cc[nH][nH+]2)cc1	916.0
carboxy	O=C(O)c1cc(-c2ccccc2)n[nH]1	O=C(O)c1cc(-c2ccccc2)[nH+][nH]1	894.9
cyclopropyl	c1ccc(-c2cc(C3CC3)[nH]n2)cc1	c1ccc(-c2cc(C3CC3)[nH][nH+]2)cc1	946.1
carboxymethyl	O=C(O)Cc1cc(-c2ccccc2)n[nH]1	O=C(O)Cc1cc(-c2ccccc2)[nH+][nH]1	947.1
hydroxy	Oc1cc(-c2ccccc2)n[nH]1	Oc1cc(-c2ccccc2)[nH+][nH]1	932.3
ethynyl	C#Cc1cc(-c2ccccc2)n[nH]1	C#Cc1cc(-c2ccccc2)[nH+][nH]1	909.9
tert-butyl	CC(C)(C)c1cc(-c2ccccc2)n[nH]1	CC(C)(C)c1cc(-c2ccccc2)[nH+][nH]1	945.2
acetamido	CC(=O)Nc1cc(-c2ccccc2)n[nH]1	CC(=O)Nc1cc(-c2ccccc2)[nH+][nH]1	954.7
mercapto	Sc1cc(-c2ccccc2)n[nH]1	Sc1cc(-c2ccccc2)[nH+][nH]1	914.5
acetoxy	CC(=O)Oc1cc(-c2ccccc2)n[nH]1	CC(=O)Oc1cc(-c2ccccc2)[nH+][nH]1	937.0